**Calculated reaction energies (gas phase, 298.15 K, ±3 kJ/mol)**

{"reaction": "CC(C)(C)C1CC(=O)N([N+](=O)[O-])C1 + ClCl (chlorine) → CC(C)(C)C1CC(=O)N([N+](=O)[O-])C1Cl + Cl (hydrogen chloride)", "heat_of_reaction_kj_per_mol": -121}
{"reaction": "FC(F)C1CCCCC1 (difluoromethylcyclohexane) + C (methane) → CC1CCCCC1 (methylcyclohexane) + FCF", "heat_of_reaction_kj_per_mol": 38}